# Computed geometry and vibrations of NCOC[C@H](c1cc(F)nc([N+](=O)[O-])c1[N+](=O)[O-])C(F)F, C9H9F3N4O5 (isolated molecules, Å, at the energy minimum)

30
NCOC[C@H](c1cc(F)nc([N+](=O)[O-])c1[N+](=O)[O-])C(F)F
N 0.6563 -3.9782 -1.5101
C 0.2485 -2.6624 -1.8720
O 0.7379 -1.5951 -1.0508
C 0.1788 -1.5871 0.2410
C 0.6835 -0.3386 0.9600
C 0.1724 0.9094 0.2867
C 0.7542 1.4164 -0.8656
C 0.1729 2.5315 -1.4551
F 0.7301 3.0260 -2.5480
N -0.9016 3.1437 -1.0302
C -1.4570 2.6569 0.0600
N -2.6759 3.3664 0.5129
O -3.3187 3.9580 -0.3265
O -2.9251 3.2893 1.7075
C -0.9675 1.5695 0.7580
N -1.6436 1.0263 1.9399
O -1.1221 1.2330 3.0193
O -2.6386 0.3515 1.7291
C 2.1986 -0.3550 1.0477
F 2.6270 0.7443 1.7145
F 2.5766 -1.4410 1.7674
H 0.2444 -4.3053 -0.6502
H 1.6600 -4.0676 -1.4586
H 0.6265 -2.4269 -2.8623
H -0.8429 -2.6232 -1.8799
H -0.9162 -1.5664 0.1917
H 0.4844 -2.4655 0.8148
H 0.3338 -0.3707 1.9925
H 1.6174 0.9596 -1.3208
H 2.7062 -0.3988 0.0874

Vibrational wavenumbers, cm⁻¹: 9, 12, 30, 43, 54, 68, 89, 96, 109, 138, 153, 174, 182, 208, 249, 251, 271, 297, 307, 353, 393, 408, 431, 456, 483, 515, 553, 570, 597, 625, 664, 670, 714, 745, 779, 780, 797, 811, 856, 889, 892, 935, 960, 999, 1016, 1061, 1111, 1127, 1132, 1140, 1155, 1176, 1222, 1268, 1280, 1290, 1314, 1336, 1370, 1386, 1392, 1398, 1402, 1413, 1429, 1437, 1453, 1508, 1508, 1528, 1610, 1616, 1626, 1663, 1673, 3002, 3046, 3062, 3091, 3130, 3138, 3244, 3541, 3637
Zero-point energy: 129.4 kcal/mol
Entropy at 298.15 K (vibrations below 60 cm^-1 counted as 60): 611.5 J/(mol K)
Rotational constants (GHz): 0.413, 0.208, 0.191